Reaction enthalpies from bond strengths (calculated, gas phase, 298.15 K, bond dissociation enthalpies in kJ/mol, ±2 kJ/mol)

CC(CCc1ccccc1)C(F)(F)F + chlorine (ClCl) -> ClCCc1ccccc1 + CC(Cl)C(F)(F)F
Broken: C-C in CC(CCc1ccccc1)C(F)(F)F 380.0, Cl-Cl in chlorine (ClCl) 242.0
Formed: C-Cl in ClCCc1ccccc1 357.8, C-Cl in CC(Cl)C(F)(F)F 342.8
ΔH = 622.0 - 700.6 = -78.6 kJ/mol

C=CCC=CC(=O)CN + water (O) -> NCC(=O)C=CCO + ethylene (C=C)
Broken: C-C in C=CCC=CC(=O)CN 347.5, O-H in water (O) 496.4
Formed: C-O in NCC(=O)C=CCO 319.7, C-H in ethylene (C=C) 462.1
ΔH = 843.9 - 781.8 = 62.1 kJ/mol